**Bonds broken and formed, computed (gas phase, 298.15 K, bond dissociation enthalpies in kJ/mol, ±2 kJ/mol)**

COCC(=N)P(C)C + chlorine, ClCl → CP(C)C(=N)COCCl + hydrogen chloride, Cl: ΔH -127 kJ/mol
  broken: C-H in COCC(=N)P(C)C 406, Cl-Cl in chlorine, ClCl 242
  formed: C-Cl in CP(C)C(=N)COCCl 344, H-Cl in hydrogen chloride, Cl 431

O=C=NCC(=O)O + chloromethane, CCl → CN=C=O + O=C(O)CCl: ΔH 15 kJ/mol
  broken: N-C in O=C=NCC(=O)O 361, C-Cl in chloromethane, CCl 350
  formed: N-C in CN=C=O 379, C-Cl in O=C(O)CCl 317

CSc1c[nH]c(O)n1 + hydrogen peroxide, OO → CSc1nc(O)[nH]c1O + water, O: ΔH -275 kJ/mol
  broken: C-H in CSc1c[nH]c(O)n1 483, O-O in hydrogen peroxide, OO 210
  formed: C-O in CSc1nc(O)[nH]c1O 472, H-O in water, O 496